Relaxed molecules, computed positions (Å). Atoms in the order of the SMILES, hydrogens last

# C=C/C=C(/C(=O)c1ccncc1)c1ccccc1

{"atoms": ["C", "C", "C", "C", "C", "O", "C", "C", "C", "N", "C", "C", "C", "C", "C", "C", "C", "C", "H", "H", "H", "H", "H", "H", "H", "H", "H", "H", "H", "H", "H"],
 "positions": [[-0.454, -2.74, 3.806], [-0.576, -2.153, 2.608], [0.524, -1.444, 1.987], [0.485, -0.762, 0.821], [1.79, -0.212, 0.331], [2.846, -0.739, 0.626], [1.801, 1.017, -0.527], [2.846, 1.193, -1.429], [2.877, 2.348, -2.198], [1.97, 3.325, -2.106], [0.986, 3.156, -1.219], [0.849, 2.026, -0.422], [-0.735, -0.585, 0.003], [-1.926, -0.114, 0.562], [-3.059, 0.055, -0.224], [-3.018, -0.243, -1.581], [-1.836, -0.708, -2.149], [-0.703, -0.873, -1.364], [0.471, -2.682, 4.364], [-1.273, -3.287, 4.25], [-1.51, -2.223, 2.067], [1.483, -1.494, 2.491], [3.614, 0.44, -1.519], [3.669, 2.503, -2.919], [0.266, 3.961, -1.149], [0.019, 1.948, 0.265], [-1.953, 0.138, 1.614], [-3.971, 0.427, 0.222], [-3.899, -0.109, -2.193], [-1.797, -0.94, -3.205], [0.214, -1.232, -1.813]]}

# C=C[C@@H](N/C=C\Br)c1ccco1

{"atoms": ["C", "C", "C", "N", "C", "C", "Br", "C", "C", "C", "C", "O", "H", "H", "H", "H", "H", "H", "H", "H", "H", "H"],
 "positions": [[0.673, -2.471, 0.29], [-0.48, -2.016, -0.193], [-0.698, -0.638, -0.763], [-1.75, 0.046, -0.02], [-1.625, 0.196, 1.344], [-2.131, 1.193, 2.076], [-3.035, 2.641, 1.272], [0.549, 0.185, -0.85], [0.991, 1.277, -0.176], [2.269, 1.604, -0.742], [2.495, 0.689, -1.713], [1.456, -0.186, -1.798], [1.563, -1.858, 0.302], [0.752, -3.476, 0.678], [-1.362, -2.647, -0.195], [-1.078, -0.767, -1.78], [-2.104, 0.87, -0.484], [-1.102, -0.602, 1.854], [-2.078, 1.233, 3.149], [0.473, 1.785, 0.618], [2.92, 2.413, -0.463], [3.3, 0.529, -2.405]]}

# CP(C)(=O)CC(=O)CC(F)(F)F

{"atoms": ["C", "P", "C", "O", "C", "C", "O", "C", "C", "F", "F", "F", "H", "H", "H", "H", "H", "H", "H", "H", "H", "H"],
 "positions": [[-1.788, -1.83, -0.507], [-1.189, -0.151, -0.722], [-2.633, 0.909, -0.576], [-0.391, 0.063, -1.946], [-0.223, 0.193, 0.788], [1.061, -0.596, 0.73], [1.153, -1.685, 1.25], [2.203, -0.025, -0.093], [2.915, 1.114, 0.587], [3.353, 0.772, 1.804], [2.128, 2.192, 0.745], [3.975, 1.505, -0.125], [-2.413, -1.917, 0.38], [-2.361, -2.108, -1.389], [-0.935, -2.502, -0.41], [-3.161, 0.736, 0.36], [-3.3, 0.7, -1.411], [-2.317, 1.949, -0.634], [-0.787, -0.103, 1.671], [-0.032, 1.266, 0.8], [2.931, -0.814, -0.259], [1.81, 0.334, -1.046]]}

# CC(=O)NCOCBr

{"atoms": ["C", "C", "O", "N", "C", "O", "C", "Br", "H", "H", "H", "H", "H", "H", "H", "H"],
 "positions": [[-2.004, 1.302, 0.074], [-0.585, 0.941, 0.42], [0.341, 1.726, 0.361], [-0.413, -0.361, 0.827], [0.888, -0.911, 1.03], [1.421, -1.589, -0.103], [1.678, -0.792, -1.192], [0.167, -0.733, -2.479], [-2.055, 2.364, -0.142], [-2.675, 1.06, 0.896], [-2.316, 0.739, -0.805], [-1.178, -0.998, 0.69], [0.855, -1.67, 1.804], [1.545, -0.093, 1.318], [2.479, -1.232, -1.77], [1.853, 0.248, -0.932]]}

# CN(C)[C@@H]1CCC=C[C@H]1c1cccs1

{"atoms": ["C", "N", "C", "C", "C", "C", "C", "C", "C", "C", "C", "C", "C", "S", "H", "H", "H", "H", "H", "H", "H", "H", "H", "H", "H", "H", "H", "H", "H", "H", "H"],
 "positions": [[-2.494, 0.618, -0.185], [-1.392, -0.153, -0.728], [-1.891, -1.279, -1.49], [-0.394, -0.553, 0.262], [-0.952, -1.151, 1.554], [0.172, -1.749, 2.389], [1.306, -0.779, 2.53], [1.455, 0.289, 1.744], [0.547, 0.621, 0.584], [1.343, 1.029, -0.62], [1.159, 2.11, -1.435], [2.081, 2.161, -2.519], [2.951, 1.11, -2.508], [2.66, 0.065, -1.182], [-3.076, 1.027, -1.01], [-2.123, 1.454, 0.406], [-3.172, 0.025, 0.447], [-2.555, -0.914, -2.274], [-1.06, -1.8, -1.963], [-2.459, -2.002, -0.884], [0.22, -1.32, -0.222], [-1.45, -0.369, 2.132], [-1.701, -1.91, 1.321], [-0.196, -2.031, 3.377], [0.534, -2.673, 1.926], [2.031, -0.96, 3.314], [2.287, 0.964, 1.907], [-0.061, 1.491, 0.855], [0.379, 2.837, -1.266], [2.098, 2.94, -3.264], [3.753, 0.902, -3.195]]}

# O=Cc1cccc(CO)c1

{"atoms": ["O", "C", "C", "C", "C", "C", "C", "C", "O", "C", "H", "H", "H", "H", "H", "H", "H", "H"],
 "positions": [[0.55, 2.03, 2.913], [0.088, 0.917, 2.809], [-0.035, 0.181, 1.534], [-0.608, -1.086, 1.528], [-0.743, -1.78, 0.33], [-0.3, -1.206, -0.853], [0.282, 0.068, -0.857], [0.771, 0.667, -2.149], [-0.156, 0.519, -3.212], [0.405, 0.757, 0.339], [-0.279, 0.373, 3.697], [-0.949, -1.524, 2.458], [-1.19, -2.764, 0.319], [-0.409, -1.734, -1.791], [1.03, 1.716, -1.991], [1.67, 0.151, -2.483], [-0.966, 0.969, -2.963], [0.84, 1.747, 0.371]]}

# N=C(CC(F)F)OC[C@@H]1CO1

{"atoms": ["N", "C", "C", "C", "F", "F", "O", "C", "C", "C", "O", "H", "H", "H", "H", "H", "H", "H", "H", "H"],
 "positions": [[0.856, 0.795, 1.401], [0.004, 0.943, 0.474], [-0.982, 2.061, 0.286], [-0.821, 2.73, -1.056], [-1.729, 3.733, -1.169], [0.412, 3.295, -1.142], [-0.129, 0.043, -0.518], [0.772, -1.072, -0.491], [0.326, -2.118, 0.478], [0.548, -3.53, 0.172], [-0.75, -2.95, 0.037], [0.825, 1.584, 2.036], [-0.858, 2.814, 1.062], [-1.992, 1.657, 0.339], [-0.941, 2.056, -1.9], [1.77, -0.719, -0.239], [0.748, -1.474, -1.501], [0.263, -1.812, 1.514], [0.656, -4.236, 0.984], [1.024, -3.802, -0.762]]}

# CN(CC(N)=O)C(=O)COC(F)(F)F

{"atoms": ["C", "N", "C", "C", "N", "O", "C", "O", "C", "O", "C", "F", "F", "F", "H", "H", "H", "H", "H", "H", "H", "H", "H"],
 "positions": [[0.784, -0.712, -1.355], [-0.063, 0.144, -0.537], [-0.789, 1.191, -1.242], [-2.091, 0.65, -1.822], [-3.073, 0.488, -0.906], [-2.203, 0.378, -3.003], [-0.33, -0.034, 0.77], [-1.228, 0.567, 1.356], [0.498, -1.039, 1.558], [1.905, -1.001, 1.289], [2.581, -0.038, 1.937], [2.103, 1.183, 1.675], [2.541, -0.191, 3.262], [3.839, -0.091, 1.546], [1.721, -0.212, -1.596], [0.25, -0.938, -2.276], [1.007, -1.641, -0.844], [-0.983, 2.003, -0.545], [-0.174, 1.54, -2.068], [-2.862, 0.612, 0.073], [-3.923, 0.04, -1.197], [0.301, -0.85, 2.61], [0.187, -2.052, 1.317]]}